Geometry (computed, isolated molecules, Å, at the energy minimum)

22
C7H11BrF2S
H 1.776 -0.179 1.097
H 2.563 0.335 -1.373
H -1.424 0.771 2.352
H 0.013 1.352 1.540
C -0.287 -0.782 1.382
H -1.006 -1.436 0.878
S 0.599 1.564 -1.220
H -1.706 1.443 -1.835
C -1.693 1.077 0.282
H 1.515 -1.910 1.180
C -1.093 0.923 -1.104
Br -2.178 2.960 0.547
F 1.406 -0.297 -2.884
C 1.520 0.070 -1.552
H -1.083 -0.129 -1.384
C 1.109 -0.982 0.777
H 0.275 -1.621 -1.116
F 2.211 -2.066 -1.006
C 1.186 -1.162 -0.729
H -0.233 -1.146 2.408
C -0.821 0.656 1.452
H -2.649 0.557 0.309

Structure: F[C@H]1CCC[C@@H](Br)CS[C@@H]1F